## Calculated enthalpies of isomers (gas phase, 298.15 K)

### C3H6N2O2 (±0.7 kJ/mol)

isomer,relative enthalpy (kJ/mol)
C/C=C/N[N+](=O)[O-],0.0
C/C=C\N[N+](=O)[O-],0.8

### C11H13F2N7OS (±1.3 kJ/mol)

isomer,relative enthalpy (kJ/mol)
N#C[C@]12CC[C@H](NC(=O)Nc3nnsn3)C[C@H](F)[C@H]1[C@H](F)N2,0.0
N#C[C@]12CC[C@@H](NC(=O)Nc3nnsn3)C[C@H](F)[C@H]1[C@H](F)N2,1.0
N#C[C@]12CC[C@H](NC(=O)Nc3nnsn3)C[C@@H](F)[C@H]1[C@H](F)N2,4.2
N#C[C@]12CC[C@H](NC(=O)Nc3nnsn3)C[C@H](F)[C@H]1[C@@H](F)N2,6.1

### C9H18BClN2O4S (±1.2 kJ/mol)

isomer,relative enthalpy (kJ/mol)
CN[C@H]1CCS[C@@H](B(O)O)[C@](NO)(C(C)=O)[C@H]1Cl,0.0
CN[C@H]1CCS[C@H](B(O)O)[C@](NO)(C(C)=O)[C@@H]1Cl,4.6
CN[C@H]1CCS[C@H](B(O)O)[C@](NO)(C(C)=O)[C@H]1Cl,10.7
CN[C@H]1CCS[C@H](B(O)O)[C@@](NO)(C(C)=O)[C@@H]1Cl,20.1

### C9H8O4 (±2 kJ/mol)

isomer,relative enthalpy (kJ/mol)
O=C(O)Cc1cccc(C(=O)O)c1,0.0
O=C(O)C(C(=O)O)c1ccccc1,25.7
COC(=O)c1ccc(C(=O)O)cc1,36.7
CC(=O)Oc1cccc(C(=O)O)c1,37.3
COC(=O)c1ccccc1C(=O)O,60.0
O=C(O)CC(=O)c1cccc(O)c1,71.0
O=C(O)c1cccc(C(=O)CO)c1,73.1
O=Cc1cccc(OCC(=O)O)c1,136.6
O=C(O)C(=O)COc1ccccc1,157.7
O=C(O)[C@H]1O[C@@H]1Oc1ccccc1,223.0
CC(=O)c1ccc(C(=O)OO)cc1,317.7
O=CCc1cccc(C(=O)OO)c1,350.7